Conformers of CS(=O)(=O)c1cc2ccc(O)cc2o1 (calculated, isolated molecules, atoms numbered as in the SMILES, hydrogens last, ±0.4 kJ/mol)

| conformer | shape | relative energy (kJ/mol) |
| --- | --- | --- |
| 1 | C1-S2-C5-C6 114°; C9-C10-O11-H21 179° | 0.0 |
| 2 | C1-S2-C5-C6 116°; C9-C10-O11-H21 0° | 0.2 |